Reaction thermochemistry, calculated (isolated molecules, 298.15 K, machine-learned potential, ±0.7 kcal/mol):

| reaction | type | heat of reaction (kcal/mol) | ΔG (kcal/mol) | log10 K |
| --- | --- | --- | --- | --- |
| C=C(C)c1ccc(C#CC)cc1 + bromine, BrBr = CC#Cc1ccc(C(C)(Br)CBr)cc1 | addition of bromine to the C=C bond | -26.1 | -13.9 | 10.2 |
| C=C(C)c1ccc(C#CC)cc1 + water, O = CC#Cc1ccc(C(C)(C)O)cc1 | addition of water to the C=C bond | -10.5 | 1.1 | -0.8 |
| C=C(C)c1ccc(C#CC)cc1 + hydrogen, [H][H] = CC#Cc1ccc(C(C)C)cc1 | hydrogenation of the C=C bond | -27.0 | -18.4 | 13.5 |
| C=C(C)c1ccc(C#CC)cc1 + chlorine, ClCl = C=C(C)c1ccc(C#CCCl)cc1 + hydrogen chloride, Cl | chlorination of a saturated carbon | -24.1 | -23.0 | 16.9 |
| CC(C)(C)CC(O)CO = CC(C)(C)CC(O)C=O + hydrogen, [H][H] | loss of hydrogen from the alcohol | 17.2 | 8.7 | -6.4 |
| CC(C)(C)CC(O)CO + methane, C = ethane, CC + CC(C)CC(O)CO | exchange of groups with methane | 3.7 | 2.1 | -1.6 |
| CC(C)(C)CC(O)CO + chlorine, ClCl = CC(C)(C)C(Cl)C(O)CO + hydrogen chloride, Cl | chlorination of a saturated carbon | -30.0 | -29.1 | 21.4 |
| CC(C)(C)CC(O)CO = CC(C)(C)C=CCO + water, O | loss of water | 10.6 | -1.2 | 0.8 |
| CC(=O)c1cccc(OCN(C)C)c1 + chlorine, ClCl = CC(=O)c1cccc(OCN(C)C)c1Cl + hydrogen chloride, Cl | chlorination of the aromatic ring | -23.2 | -22.4 | 16.5 |
| CC(=O)c1cccc(OCN(C)C)c1 + hydrogen, [H][H] = CC(O)c1cccc(OCN(C)C)c1 | hydrogenation of the C=O bond | -11.8 | -3.0 | 2.2 |
| CC(=O)c1cccc(OCN(C)C)c1 + methylamine, CN = CN=C(C)c1cccc(OCN(C)C)c1 + water, O | imine formation with methylamine | 0.4 | 1.7 | -1.3 |
| CC(=O)c1cccc(OCN(C)C)c1 + hydrogen cyanide, C#N = CN(C)COc1cccc(C(C)(O)C#N)c1 | addition of hydrogen cyanide to the carbonyl group | -7.4 | 4.1 | -3.0 |